## Reaction enthalpies from bond strengths, computed (isolated molecules, 298.15 K, bond dissociation enthalpies in kJ/mol, ±2 kJ/mol)

CC(C)(C)c1cnc[nH]1 + F -> CF + CC(C)c1cnc[nH]1
Broken: C-C in CC(C)(C)c1cnc[nH]1 315.1, F-H in F 570.3
Formed: C-F in CF 461.5, C-H in CC(C)c1cnc[nH]1 354.8
ΔH = 885.4 - 816.3 = 69.1 kJ/mol